A relaxed molecule, calculated positions (Å). Atoms in the order of the SMILES, hydrogens last

atom x y z
C1 -2.610 0.967 -0.771
C2 -1.441 0.508 -1.636
C3 -0.974 -0.868 -1.242
C4 0.202 -1.113 -0.727
C5 1.370 -1.307 -0.165
C6 1.594 -1.142 1.313
C7 2.180 0.238 1.646
C8 1.250 1.308 1.284
N9 0.490 2.130 0.994
H10 -3.437 0.257 -0.819
H11 -2.977 1.938 -1.100
H12 -2.296 1.059 0.268
H13 -1.744 0.492 -2.685
H14 -0.614 1.209 -1.540
H15 -1.670 -1.690 -1.370
H16 2.231 -1.537 -0.785
H17 2.288 -1.899 1.678
H18 0.653 -1.266 1.846
H19 2.399 0.319 2.710
H20 3.111 0.399 1.103

Bonds of each atom but hydrogen, with their lengths:
C1: C2 1.525, H10 1.091, H11 1.089, H12 1.089
C2: C1 1.525, C3 1.506, H13 1.092, H14 1.088
C3: C2 1.506, C4 1.307, H15 1.085
C4: C3 1.307, C5 1.311
C5: C4 1.311, C6 1.504, H16 1.086
C6: C5 1.504, C7 1.536, H17 1.090, H18 1.089
C7: C6 1.536, C8 1.463, H19 1.089, H20 1.090
C8: C7 1.463, N9 1.156
N9: C8 1.156

Double bonds: C3=C4, C4=C5
Triple bond: C8#N9

SMILES: CCC=C=CCCC#N